# Electron affinities of radicals (computed, isolated molecules, 298.15 K, machine-learned potential, ±0.02 eV)

radical: anion, electron affinity (eV)
- [O]c1csc(F)n1: [O-]c1csc(F)n1, 2.412
- C=CC=C([O])CC=O: C=CC=C([O-])CC=O, 2.255
- C=CC=C(O)[CH]C=O: C=CC=C(O)[CH-]C=O, 2.310
- N#C[C](O)C(=O)OCS: N#C[C-](O)C(=O)OCS, 2.629
- N#CC([O])C(=O)OCS: N#CC([O-])C(=O)OCS, 3.390
- N#CC(O)C(=O)OC[S]: N#CC(O)C(=O)OC[S-], 2.987
- CSCN=C[CH]C(N)=O: CSCN=C[CH-]C(N)=O, 2.481
- CSCN=CCC([NH])=O: CSCN=CCC([NH-])=O, 3.210